Computed tautomers (gas phase, 298.15 K, machine-learned potential, ±2 kJ/mol)

tautomer A: tautomer B, ΔH (A to B) (kJ/mol), ΔG (A to B) (kJ/mol), B at equilibrium (%)
CC(=O)Oc1ncccc1C(N)=O: C=C(O)Oc1ncccc1C(N)=O, 80.7, 83.8, <1
CC(=O)Oc1ncccc1C(N)=O: C=C(O)Oc1ncccc1C(=N)O, 136.1, 140.4, <1
CC(=O)Oc1ncccc1C(N)=O: CC(=O)Oc1ncccc1C(=N)O, 50.6, 51.1, <1
CC(=O)Oc1ncccc1Cc1ccccc1: C=C(O)Oc1ncccc1Cc1ccccc1, 88.3, 91.2, <1
CC(=O)Oc1ncccc1Cl: C=C(O)Oc1ncccc1Cl, 96.2, 100.0, <1
CC(=O)Oc1ncccc1F: C=C(O)Oc1ncccc1F, 97.5, 101.4, <1
CC(=O)Oc1ncccc1N(C)C: C=C(O)Oc1ncccc1N(C)C, 88.1, 92.4, <1
CC(=O)Oc1ncccc1O: C=C(O)Oc1ncccc1O, 87.6, 89.8, <1
CC(=O)Oc1ncccc1O: CC(=O)OC1=NC=CCC1=O, 87.5, 83.7, <1
CC(=O)Oc1ncccc1O: C=C(O)OC1=NC=CCC1=O, 184.4, 182.9, <1
CC(=O)Oc1ncccc1S(C)(=O)=O: C=C(O)Oc1ncccc1S(C)(=O)=O, 92.7, 93.2, <1
CC(=O)c1cccnc1-c1ccccc1: C=C(O)c1cccnc1-c1ccccc1, 47.9, 50.7, <1
CC(=O)c1cccnc1Br: C=C(O)c1cccnc1Br, 44.0, 44.9, <1
CC(=O)c1cccnc1C#N: C=C(O)c1cccnc1C#N, 47.5, 47.7, <1
CC(=O)c1cccnc1C(=O)O: C=C(O)c1cccnc1C(=O)O, 36.7, 42.0, <1
CC(=O)c1cccnc1C(C)(C)C: C=C(O)c1cccnc1C(C)(C)C, 49.0, 50.8, <1